## Bond lengths and angles (computed, isolated molecules, atoms numbered as in the SMILES, hydrogens last)

### C=C[C@@H]1CCC[C@@H]2O[C@@H](SCOB(O)c3cnsn3)[C@@H]2CN1

bond: length (Å)
C1=C2: 1.332
C2-C3: 1.508
C3-C4: 1.539
C4-C5: 1.530
C5-C6: 1.527
C6-C7: 1.511
C7-O8: 1.458
O8-C9: 1.425
C9-S10: 1.813
S10-C11: 1.796
C11-O12: 1.421
O12-B13: 1.359
B13-O14: 1.355
B13-C15: 1.566
C15:C16: 1.423
C16:N17: 1.325
N17:S18: 1.626
S18:N19: 1.623
C9-C20: 1.532
C20-C21: 1.511
C21-N22: 1.457
N22-C3: 1.469
C20-C7: 1.548
N19:C15: 1.336

angle: value (degrees)
C1-C2-C3: 128.2
C2-C3-C4: 115.8
C2-C3-N22: 105.2
C4-C3-N22: 115.4
C3-C4-C5: 114.7
C4-C5-C6: 116.6
C5-C6-C7: 115.5
C6-C7-O8: 110.1
C6-C7-C20: 120.8
O8-C7-C20: 90.7
C7-O8-C9: 91.9
O8-C9-S10: 110.3
O8-C9-C20: 92.6
S10-C9-C20: 118.1

### C=C[C@@H]1CCC[C@@H]2O[C@@H](SCOB(O)c3cnsn3)[C@H]2CN1

bond: length (Å)
C1=C2: 1.332
C2-C3: 1.504
C3-C4: 1.536
C4-C5: 1.537
C5-C6: 1.530
C6-C7: 1.503
C7-O8: 1.458
O8-C9: 1.436
C9-S10: 1.809
S10-C11: 1.805
C11-O12: 1.411
O12-B13: 1.363
B13-O14: 1.356
B13-C15: 1.569
C15:C16: 1.424
C16:N17: 1.322
N17:S18: 1.626
S18:N19: 1.623
C9-C20: 1.541
C20-C21: 1.517
C21-N22: 1.462
N22-C3: 1.469
C20-C7: 1.530
N19:C15: 1.335

angle: value (degrees)
C1-C2-C3: 123.9
C2-C3-C4: 110.0
C2-C3-N22: 114.1
C4-C3-N22: 113.5
C3-C4-C5: 115.4
C4-C5-C6: 114.3
C5-C6-C7: 112.8
C6-C7-O8: 113.5
C6-C7-C20: 119.2
O8-C7-C20: 90.4
C7-O8-C9: 90.9
O8-C9-S10: 113.8
O8-C9-C20: 90.8
S10-C9-C20: 114.6

### C=C[C@@H]1CCCC[C@@H](C(=O)C2(NCc3cnoc3)CCCC2)S1

bond: length (Å)
C1=C2: 1.332
C2-C3: 1.497
C3-C4: 1.531
C4-C5: 1.526
C5-C6: 1.531
C6-C7: 1.531
C7-C8: 1.527
C8-C9: 1.518
C9=O10: 1.216
C9-C11: 1.533
C11-N12: 1.460
N12-C13: 1.461
C13-C14: 1.491
C14:C15: 1.422
C15:N16: 1.307
N16:O17: 1.389
O17:C18: 1.344
C11-C19: 1.540
C19-C20: 1.539
C20-C21: 1.545
C21-C22: 1.532
C8-S23: 1.825
S23-C3: 1.829
C22-C11: 1.531
C18:C14: 1.355

angle: value (degrees)
C1-C2-C3: 123.6
C2-C3-C4: 111.5
C2-C3-S23: 107.3
C4-C3-S23: 110.5
C3-C4-C5: 115.6
C4-C5-C6: 117.4
C5-C6-C7: 113.5
C6-C7-C8: 116.4
C7-C8-C9: 113.1
C7-C8-S23: 116.0
C9-C8-S23: 102.7
C8-C9-O10: 120.3
C8-C9-C11: 120.6
O10-C9-C11: 119.1

### C=C[C@@H]1CCCC[C@@](C)(CCCc2cccc(O)c2)C[C@@H]1N(C)C

bond: length (Å)
C1=C2: 1.332
C2-C3: 1.501
C3-C4: 1.548
C4-C5: 1.527
C5-C6: 1.529
C6-C7: 1.537
C7-C8: 1.542
C8-C9: 1.533
C8-C10: 1.538
C10-C11: 1.524
C11-C12: 1.530
C12-C13: 1.503
C13:C14: 1.393
C14:C15: 1.392
C15:C16: 1.388
C16:C17: 1.390
C17-O18: 1.365
C17:C19: 1.390
C8-C20: 1.542
C20-C21: 1.534
C21-N22: 1.472
N22-C23: 1.450
N22-C24: 1.449
C21-C3: 1.548
C19:C13: 1.395

angle: value (degrees)
C1-C2-C3: 123.8
C2-C3-C4: 110.9
C2-C3-C21: 110.5
C4-C3-C21: 116.1
C3-C4-C5: 114.4
C4-C5-C6: 116.9
C5-C6-C7: 115.8
C6-C7-C8: 116.8
C7-C8-C9: 108.4
C7-C8-C10: 109.4
C7-C8-C20: 114.2
C9-C8-C10: 109.8
C9-C8-C20: 105.9
C10-C8-C20: 109.0